## Enthalpies of isomers, computed (isolated molecules, 298.15 K)

### C14H22N2O5 (±0.9 kcal/mol)

isomer: relative enthalpy (kcal/mol)
CCOc1[nH]ncc1C(=O)OCOC[C@H]1CCCOCC1: 0.0
COC(=O)[C@]1(C(N)=O)C[C@@]2([N+](=O)[O-])CC[C@H]2CCC[C@@H]1C: 23.3

### C5H6ClFO (±0.4 kcal/mol)

O=C(/C=C/CF)CCl: 0.0
O=C(/C=C/CCl)CF: 0.3
O=C[C@H](/C=C\Cl)CF: 4.9
C=CO[C@H](F)/C=C/Cl: 15.1

### C19H20N2OS (±1 kcal/mol)

CC(C)(C=O)c1ccc(CSc2ccc3[nH]ccc3c2)cc1N: 0.0
C=C/C=C/CN1CCc2cc(Sc3ccccc3)c(NO)cc21: 68.1

### C15H15ClN4O2S (±1 kcal/mol)

CSc1cc(Cl)cc(NCc2ncc(NCc3cocn3)o2)c1: 0.0
C=C[C@H]([N+](=O)[O-])C(C)(C)c1cc(/N=N/c2cccs2)cnc1Cl: 85.5

### C14H16 (±0.2 kcal/mol)

CC[C@@H]1C=C[C@H](c2ccccc2)C=C1: 0.0
CC[C@@H]1C=C[C@@H](c2ccccc2)C=C1: 0.2

### C12H18N8O2 (±0.9 kcal/mol)

NC(=O)C1(NC(=O)[C@H]2CCCN(/C=N/c3nnn[nH]3)C2)CC1: 0.0
CNCC[C@](C)(CC(=O)Oc1cncnn1)c1nnnn1C: 41.5

### C6H14N2 (±0.18 kcal/mol)

NC[C@H]1CCC[C@@H]1N: 0.0
NC[C@H]1CCC[C@H]1N: 0.5

### C14H22O4 (±0.3 kcal/mol)

O=C(O)[C@H]1CCC[C@H](C(=O)OC2CCCCC2)C1: 0.0
O=C(O)[C@H]1CCC[C@@H](C(=O)OC2CCCCC2)C1: 5.3